Isomers of C11H12F3NO (computed, isolated molecules, 298.15 K, ±0.011 eV):

isomer	relative enthalpy (eV)
FC(F)(F)O[C@@H]1CC[C@@H](c2ccncc2)C1	0.019
FC(F)(F)O[C@@H]1CC[C@H](c2ccncc2)C1	0.000